**Torsional energies of CP(C)[C@@H]1C=N1 (calculated, isolated molecules, the rest relaxed at each angle, atoms numbered as in the SMILES, hydrogens last, ±0.1 kcal/mol)**

C1-P2-C4-C5 angle (degrees)	energy (kcal/mol)
-150	2.1
-120	1.9
-90	1.5
-60	1.8
-30	1.2
0	0.2
30	0.0
60	1.2
90	1.9
120	0.9
150	0.4
180	1.2